**Calculated geometry (isolated molecules, Å, at the energy minimum)**

26
C8H12F3NO2
F -2.558 3.333 0.568
C 2.320 -1.540 -1.111
H -0.445 2.755 -0.257
F -1.904 2.640 2.495
C 2.717 -2.616 -2.076
F -3.623 1.745 1.568
C 0.358 0.808 -0.694
H 2.230 -2.443 -3.034
O 0.985 -1.533 -0.924
H 1.175 -0.465 0.827
H 1.345 1.174 -0.974
N -1.623 1.286 0.641
C -0.873 -1.024 0.462
C -1.508 0.017 1.368
O 3.074 -0.777 -0.564
H 2.382 -3.582 -1.705
H -2.501 -0.304 1.670
H -0.901 0.147 2.273
H -1.516 -1.196 -0.402
C 0.481 -0.542 -0.012
H -0.767 -1.966 1.000
H 0.324 1.966 1.125
H 3.793 -2.612 -2.197
H -0.246 0.696 -1.595
C -0.309 1.801 0.243
C -2.411 2.232 1.305

Structure: CC(=O)OC1CCN(C(F)(F)F)CC1

18
C8H7NOS
H -3.474 0.549 0.388
C 0.958 2.012 -2.407
C -1.379 0.049 -0.088
C 1.157 -0.496 -1.519
H -1.399 0.176 -1.159
N 2.137 -0.961 0.554
H 0.389 -1.113 -1.988
C 1.042 -0.600 -0.015
H -2.857 0.152 2.913
C -2.198 0.061 2.066
C -2.498 0.262 0.746
H 0.886 3.012 -2.753
O 2.000 -1.055 1.941
C 1.045 0.878 -2.008
C -0.242 -0.313 0.606
H 2.127 -0.904 -1.797
H 2.878 -1.326 2.218
S -0.571 -0.385 2.302

Structure: C#CC/C(=N/O)c1cccs1

18
C8H7NOS
C 1.599 1.300 1.029
C -0.024 0.766 -0.748
O 0.652 2.276 -2.243
C -1.349 -2.333 0.861
H -2.048 -3.708 -0.704
H -1.564 -2.906 1.749
H 0.667 2.306 -3.201
S -1.145 -1.630 -1.594
C -0.763 -1.040 0.870
H -0.460 -0.521 1.766
H 0.504 2.712 -0.067
C 0.371 1.719 0.355
C -1.608 -2.772 -0.406
H -0.442 1.768 1.081
C 2.608 0.942 1.582
N 0.093 1.019 -2.000
C -0.592 -0.527 -0.392
H 3.500 0.630 2.063

Structure: C#CC/C(=N\O)c1cccs1